## Enthalpies of isomers, calculated (isolated molecules, 298.15 K, machine-learned potential, ±0.2 kcal/mol)

### C8H10O2

isomer: relative enthalpy (kcal/mol)
O[C@@H]1C=C[C@H]([C@H]2CO2)C=C1: 0.2
O[C@@H]1C=C[C@@H]([C@H]2CO2)C=C1: 0.0

### C13H12N2

N#CC/C=C/C=C\C=C/c1ccncc1: 3.9
N#CC/C=C/C=C/C=C\c1ccncc1: 2.6
N#CC/C=C/C=C\C=C\c1ccncc1: 1.2
N#CC/C=C/C=C/C=C/c1ccncc1: 0.0